Computed deprotonation enthalpies of CC(=O)CCC=C=CC(F)F (isolated molecules, 298.15 K, from a machine-learned potential, ±0.02 eV)

ion formed: atom | deprotonation enthalpy (eV)
- CC(=O)[CH-]CC=C=CC(F)F: C | 15.491
- [CH2-]C(=O)CCC=C=CC(F)F: C | 15.724